# Computed reaction thermochemistry (isolated molecules, 298.15 K, from a machine-learned potential, ±0.03 eV)

reaction	reaction enthalpy (eV)
CP(CCl)CN=C=N + Cl (hydrogen chloride) -> CP(C)CN=C=N + ClCl (chlorine)	1.144
CP(C)C(Cl)N=C=N + Cl (hydrogen chloride) -> CP(C)CN=C=N + ClCl (chlorine)	1.197
SC1CCCC(S)C(Cl)C1 + Cl (hydrogen chloride) -> SC1CCCC(S)CC1 + ClCl (chlorine)	1.312
SC1CCC(S)CC(Cl)C1 + Cl (hydrogen chloride) -> SC1CCCC(S)CC1 + ClCl (chlorine)	1.327
NC(=O)COC(=O)c1cc(C(N)=O)ccc1[N+](=O)[O-] + O (water) -> NC(=O)COC(=O)c1cccc(C(N)=O)c1 + O[N+](=O)[O-] (nitric acid)	0.988
CC(N)=O (acetamide) + COC(=O)c1cccc(C(N)=O)c1 -> NC(=O)COC(=O)c1cccc(C(N)=O)c1 + C (methane)	-0.133
NC(=O)c1cccc(C(=O)OC(Cl)C(N)=O)c1 + Cl (hydrogen chloride) -> NC(=O)COC(=O)c1cccc(C(N)=O)c1 + ClCl (chlorine)	1.147
NC(=O)CO + NC(=O)c1cccc(C(=O)O)c1 -> NC(=O)COC(=O)c1cccc(C(N)=O)c1 + O (water)	-0.067
C#Cc1coc(Cl)c1C#C + Cl (hydrogen chloride) -> C#Cc1cocc1C#C + ClCl (chlorine)	1.128
C#Cc1cocc1C=C -> C#Cc1cocc1C#C + [H][H] (hydrogen)	1.824
C#Cc1coc([N+](=O)[O-])c1C#C + O (water) -> C#Cc1cocc1C#C + O[N+](=O)[O-] (nitric acid)	0.955
C#C (acetylene) + C#Cc1cocc1C -> C#Cc1cocc1C#C + C (methane)	-0.271
Cc1ccccc1 (toluene) + Cc1cccnc1N -> Nc1ncccc1Cc1ccccc1 + C (methane)	-0.160
Nc1ncccc1Cc1ccc([N+](=O)[O-])cc1 + O (water) -> Nc1ncccc1Cc1ccccc1 + O[N+](=O)[O-] (nitric acid)	1.311
Nc1ncccc1C(Cl)c1ccccc1 + Cl (hydrogen chloride) -> Nc1ncccc1Cc1ccccc1 + ClCl (chlorine)	1.196
Nc1ncccc1Cc1cccc(Cl)c1 + Cl (hydrogen chloride) -> Nc1ncccc1Cc1ccccc1 + ClCl (chlorine)	1.274
CCc1ccco1 (2-ethylfuran) + NC(O)[SiH3] -> NC(O)([SiH3])Cc1ccco1 + C (methane)	-0.378
NC([SiH3])=Cc1ccco1 + O (water) -> NC(O)([SiH3])Cc1ccco1	-0.145
NC(O)([SiH3])Cc1occc1[N+](=O)[O-] + O (water) -> NC(O)([SiH3])Cc1ccco1 + O[N+](=O)[O-] (nitric acid)	1.241
NC(O)([SiH3])Cc1occc1Cl + Cl (hydrogen chloride) -> NC(O)([SiH3])Cc1ccco1 + ClCl (chlorine)	1.130
O=C(O)CC(=O)CCCCl + Cl (hydrogen chloride) -> CCCC(=O)CC(=O)O + ClCl (chlorine)	1.265
CCCC(O)(CC(=O)O)OC -> CCCC(=O)CC(=O)O + CO (methanol)	0.390
CCCC(=O)C(Cl)C(=O)O + Cl (hydrogen chloride) -> CCCC(=O)CC(=O)O + ClCl (chlorine)	0.969
CCCC(O)(O)CC(=O)O -> CCCC(=O)CC(=O)O + O (water)	0.308